**Computed vibrations (gas phase, harmonic)**

C=C(B(O)O)C(=O)c1cnc(S(C)(=O)=O)nc1C, C9H11BN2O5S

Frequencies (harmonic, cm-1): 20, 31, 39, 56, 87, 108, 127, 138, 171, 179, 196, 214, 247, 261, 268, 291, 319, 339, 363, 390, 422, 448, 458, 503, 532, 550, 556, 579, 594, 634, 689, 736, 739, 769, 782, 790, 800, 838, 927, 976, 979, 986, 1007, 1018, 1025, 1028, 1061, 1105, 1163, 1185, 1221, 1268, 1270, 1327, 1356, 1374, 1387, 1396, 1418, 1454, 1455, 1457, 1459, 1461, 1478, 1490, 1578, 1617, 1646, 1694, 3060, 3070, 3132, 3141, 3167, 3174, 3186, 3195, 3236, 3706, 3858
Zero-point energy: 553.0 kJ/mol
Entropy at 298.15 K (vibrations below 60 cm^-1 counted as 60): 571.5 J/(mol K)
Rotational constants (GHz): 1.023, 0.167, 0.154

CC(=O)O[C@H](CCC#N)c1cccs1, C10H11NO2S

Frequencies (harmonic, cm-1): 19, 35, 48, 52, 70, 86, 118, 145, 203, 228, 267, 316, 334, 368, 430, 481, 535, 577, 594, 603, 642, 661, 686, 715, 762, 826, 852, 869, 880, 917, 924, 1001, 1009, 1048, 1063, 1067, 1072, 1100, 1122, 1186, 1228, 1257, 1270, 1271, 1337, 1354, 1369, 1393, 1412, 1419, 1477, 1481, 1482, 1487, 1496, 1584, 1809, 2297, 3060, 3066, 3068, 3087, 3113, 3121, 3142, 3183, 3215, 3229, 3255
Zero-point energy: 507.7 kJ/mol
Entropy at 298.15 K (vibrations below 60 cm^-1 counted as 60): 510.2 J/(mol K)
Rotational constants (GHz): 0.631, 0.563, 0.388

O=[N+]([O-])c1cccc(CBr)c1, C7H6BrNO2

Frequencies (harmonic, cm-1): 24, 44, 86, 169, 207, 241, 348, 399, 430, 480, 532, 566, 638, 685, 701, 754, 822, 827, 884, 927, 942, 951, 1006, 1019, 1101, 1119, 1145, 1183, 1236, 1262, 1324, 1346, 1387, 1478, 1493, 1521, 1595, 1635, 1670, 3111, 3180, 3186, 3210, 3222, 3239
Zero-point energy: 319.0 kJ/mol
Entropy at 298.15 K (vibrations below 60 cm^-1 counted as 60): 419.7 J/(mol K)
Rotational constants (GHz): 1.648, 0.370, 0.321